## Effects of one substituent, computed (isolated molecules, 298.15 K, ±2 kJ/mol)

### Bond dissociation enthalpy

substituent: molecule | product | bond dissociation enthalpy (kJ/mol)
- hydroxy: CC(=O)c1ccc(O)[nH]1 | CC(=O)C1=CC=C(O)[N]1 + [H] | 353.1
- bromo: CC(=O)c1ccc(Br)[nH]1 | CC(=O)C1=CC=C(Br)[N]1 + [H] | 391.1
- isopropyl: CC(=O)c1ccc(C(C)C)[nH]1 | CC(=O)C1=CC=C(C(C)C)[N]1 + [H] | 398.9
- ethyl: CCc1ccc(C(C)=O)[nH]1 | CCC1=CC=C(C(C)=O)[N]1 + [H] | 399.0
- benzyl: CC(=O)c1ccc(Cc2ccccc2)[nH]1 | CC(=O)C1=CC=C(Cc2ccccc2)[N]1 + [H] | 399.4
- allyl: C=CCc1ccc(C(C)=O)[nH]1 | C=CCC1=CC=C(C(C)=O)[N]1 + [H] | 401.8
- H: CC(=O)c1ccc[nH]1 | CC(=O)C1=CC=C[N]1 + [H] | 412.1
- dihydroxyboryl: CC(=O)c1ccc(B(O)O)[nH]1 | CC(=O)C1=CC=C(B(O)O)[N]1 + [H] | 415.0
- acetyl: CC(=O)c1ccc(C(C)=O)[nH]1 | CC(=O)C1=CC=C(C(C)=O)[N]1 + [H] | 418.5

### Hydrolysis of the C(=O)-N bond with O

substituent: molecule | product | reaction enthalpy (kJ/mol)
- chloro: O=C(CCO)NCCl | NCCl + O=C(O)CCO | 7.7
- cyano: N#CCNC(=O)CCO | N#CCN + O=C(O)CCO | 13.6
- nitro: O=C(CCO)NC[N+](=O)[O-] | NC[N+](=O)[O-] + O=C(O)CCO | 18.2
- methoxy: COCNC(=O)CCO | COCN + O=C(O)CCO | 19.8
- hydroxy: O=C(CCO)NCO | NCO + O=C(O)CCO | 20.7
- ethynyl: C#CCNC(=O)CCO | C#CCN + O=C(O)CCO | 21.3
- acetoxy: CC(=O)OCNC(=O)CCO | CC(=O)OCN + O=C(O)CCO | 22.0
- methylthio: CSCNC(=O)CCO | CSCN + O=C(O)CCO | 25.4
- carboxy: O=C(O)CNC(=O)CCO | NCC(=O)O + O=C(O)CCO | 25.5
- vinyl: C=CCNC(=O)CCO | C=CCN + O=C(O)CCO | 26.6
- formyl: O=CCNC(=O)CCO | NCC=O + O=C(O)CCO | 27.9
- amino: NCNC(=O)CCO | NCN + O=C(O)CCO | 28.8
- cyclopropyl: O=C(CCO)NCC1CC1 | NCC1CC1 + O=C(O)CCO | 28.9
- phenyl: O=C(CCO)NCc1ccccc1 | NCc1ccccc1 + O=C(O)CCO | 29.7
- methylsulfonyl: CS(=O)(=O)CNC(=O)CCO | CS(=O)(=O)CN + O=C(O)CCO | 29.8
- ethyl: CCCNC(=O)CCO | CCCN + O=C(O)CCO | 30.4
- methoxycarbonyl: COC(=O)CNC(=O)CCO | COC(=O)CN + O=C(O)CCO | 30.7
- isopropyl: CC(C)CNC(=O)CCO | CC(C)CN + O=C(O)CCO | 32.1
- tert-butyl: CC(C)(C)CNC(=O)CCO | CC(C)(C)CN + O=C(O)CCO | 32.9
- aminomethyl: NCCNC(=O)CCO | NCCN + O=C(O)CCO | 34.0